Bonds broken and formed, calculated (gas phase, 298.15 K, bond dissociation enthalpies in kJ/mol, machine-learned potential, ±2 kJ/mol)

CC(C)(CBr)C(N)=O + CCl → CBr + CC(C)(CCl)C(N)=O; broken Br-C in CC(C)(CBr)C(N)=O 297, C-Cl in CCl 350; formed Br-C in CBr 294, C-Cl in CC(C)(CCl)C(N)=O 354; ΔH 647 - 648 = -1 kJ/mol